Bonds broken and formed, calculated (isolated molecules, 298.15 K, bond dissociation enthalpies in kJ/mol, machine-learned potential, ±2 kJ/mol)

c1ccc(CCNCc2ccccc2)cc1 + Cl → Clc1cccc(CNCCc2ccccc2)c1 + [H][H]
Broken: C-H in c1ccc(CCNCc2ccccc2)cc1 470, Cl-H in Cl 431
Formed: C-Cl in Clc1cccc(CNCCc2ccccc2)c1 406, H-H in [H][H] 435
ΔH = 901 - 841 = 60 kJ/mol

C=C(C)CC(N)=O + CCl → CN + C=C(C)CC(=O)Cl
Broken: N-C in C=C(C)CC(N)=O 415, C-Cl in CCl 350
Formed: N-C in CN 352, C-Cl in C=C(C)CC(=O)Cl 352
ΔH = 765 - 704 = 61 kJ/mol